One bond to hydrogen stretched or pressed: calculated positions (Å) and forces (eV/Å, ±0.009); atoms in the order of the SMILES, hydrogens last

molecule,bond,relaxed length (Å),length (Å),"force on H, away from its neighbour (eV/Å)",energy above the relaxed shape (eV)
C#CCC(=S)c1ccco1,C7–H14,1.07,1.29,-4.41,0.58
N#Cc1ccc(C/C(O)=C/CCO)cc1,O13–H26,0.96,1.14,-5.28,0.63
C=CC(=C)C#CC,C2–H10,1.08,1.19,-2.74,0.16
C[S@@](=O)/C=C/OCOC(F)(F)F,C7–H19,1.09,0.96,6.54,0.37
C=C[C@@H]1NC(=O)[C@@H]1[C@@H]1CO1,C9–H19,1.08,1.30,-4.14,0.55
C[Si](C)(C)[C@@H]1C[C@H]1/C=C\C(=O)O,C6–H23,1.08,1.41,-4.66,1.02

C#CCC(=S)c1ccco1

atom x y z Fx Fy Fz
C1 2.60 1.50 0.96 0.05 -0.01 0.01
C2 1.47 1.74 0.62 -0.03 0.01 0.00
C3 0.09 2.01 0.24 0.02 0.01 -0.01
C4 -0.84 0.90 0.70 -0.01 -0.02 -0.02
S5 -1.90 1.12 1.92 -0.01 0.02 0.02
C6 -0.72 -0.35 0.01 -0.09 0.06 0.16
C7 -1.29 -1.59 0.20 -2.67 -0.98 2.94
C8 -0.76 -2.44 -0.80 -0.10 -0.17 0.05
C9 0.08 -1.67 -1.54 0.00 0.02 0.00
O10 0.13 -0.40 -1.07 -0.01 0.00 0.03
H11 3.60 1.29 1.26 -0.03 0.01 -0.01
H12 0.03 2.11 -0.84 0.00 0.00 0.00
H13 -0.24 2.94 0.70 0.00 0.00 0.00
H14 -2.13 -1.87 1.14 2.88 1.02 -3.18
H15 -0.98 -3.48 -0.96 0.01 0.03 0.01
H16 0.70 -1.87 -2.40 0.00 -0.01 -0.01

N#Cc1ccc(C/C(O)=C/CCO)cc1

atom x y z Fx Fy Fz
N1 -2.72 -2.24 4.92 0.00 0.01 -0.02
C2 -2.49 -1.76 3.89 0.00 -0.02 0.04
C3 -2.20 -1.16 2.62 0.01 0.02 -0.04
C4 -2.10 0.22 2.51 -0.01 -0.03 0.01
C5 -1.82 0.79 1.28 0.00 -0.02 -0.02
C6 -1.64 0.00 0.14 0.00 -0.02 -0.01
C7 -1.29 0.62 -1.19 -0.01 0.00 0.02
C8 0.18 0.90 -1.30 0.03 -0.01 -0.02
O9 0.56 1.89 -0.45 -0.02 0.01 -0.01
C10 0.99 0.27 -2.15 -0.03 0.00 0.01
C11 2.45 0.60 -2.35 -0.04 0.06 0.03
C12 3.37 0.13 -1.24 0.12 -0.19 0.12
O13 3.12 0.96 -0.10 1.85 -2.07 4.27
C14 -1.74 -1.39 0.27 0.00 0.03 -0.01
C15 -2.02 -1.97 1.50 0.00 -0.02 0.03
H16 -2.25 0.84 3.38 0.00 0.01 0.01
H17 -1.73 1.87 1.19 0.00 0.02 0.00
H18 -1.59 -0.05 -2.00 0.00 0.00 -0.01
H19 -1.83 1.56 -1.30 0.00 0.01 0.00
H20 1.51 1.78 -0.26 0.02 -0.01 0.03
H21 0.56 -0.51 -2.76 0.00 0.00 0.00
H22 2.79 0.16 -3.29 0.02 -0.01 0.02
H23 2.58 1.68 -2.45 0.00 0.01 -0.01
H24 4.41 0.24 -1.54 0.01 -0.01 -0.01
H25 3.17 -0.91 -1.00 0.00 0.00 -0.05
H26 3.54 0.46 0.84 -1.93 2.21 -4.39
H27 -1.60 -2.01 -0.60 0.00 0.00 0.00
H28 -2.11 -3.05 1.59 0.00 0.02 0.00

C=CC(=C)C#CC

atom x y z Fx Fy Fz
C1 -0.17 1.29 1.97 -0.03 0.12 0.01
C2 -0.30 1.83 0.75 -0.41 2.46 -0.24
C3 -0.20 1.08 -0.51 -0.02 0.08 -0.01
C4 -0.33 1.70 -1.69 0.00 0.02 -0.05
C5 0.05 -0.33 -0.44 -0.01 0.09 0.02
C6 0.25 -1.52 -0.35 0.01 -0.07 0.01
C7 0.50 -2.96 -0.26 0.01 0.02 0.01
H8 0.01 0.23 2.09 0.00 0.00 -0.02
H9 -0.25 1.89 2.86 0.00 -0.01 0.01
H10 -0.50 3.00 0.63 0.46 -2.69 0.26
H11 -0.26 1.15 -2.62 0.00 0.01 0.01
H12 -0.52 2.76 -1.73 0.00 -0.02 0.01
H13 0.59 -3.27 0.78 0.00 0.00 0.00
H14 1.42 -3.22 -0.78 0.00 0.00 0.00
H15 -0.32 -3.51 -0.71 -0.01 -0.01 -0.01

C[S@@](=O)/C=C/OCOC(F)(F)F

atom x y z Fx Fy Fz
C1 1.55 1.23 -2.85 0.02 -0.01 0.00
S2 2.12 0.00 -1.67 0.00 0.01 -0.01
O3 3.22 0.63 -0.91 0.01 0.00 0.00
C4 0.68 0.04 -0.62 -0.03 0.00 0.02
C5 0.87 0.43 0.64 0.06 0.02 0.00
O6 -0.06 0.50 1.62 0.08 0.01 -0.05
C7 -1.39 0.34 1.25 3.43 -1.67 -4.98
O8 -1.71 -0.99 0.86 0.00 -0.13 -0.08
C9 -1.86 -1.89 1.86 -0.01 0.02 -0.06
F10 -0.72 -2.14 2.50 0.02 -0.01 0.02
F11 -2.74 -1.48 2.78 0.00 0.04 0.01
F12 -2.30 -3.01 1.32 0.00 0.00 0.00
H13 2.33 1.34 -3.59 -0.01 0.00 0.00
H14 0.63 0.88 -3.32 -0.01 0.00 0.00
H15 1.39 2.17 -2.31 0.00 0.00 0.00
H16 -0.24 -0.35 -1.04 0.01 0.01 0.00
H17 1.85 0.72 0.99 -0.03 -0.01 -0.01
H18 -1.63 0.94 0.37 0.05 -0.02 -0.06
H19 -1.92 0.60 2.01 -3.59 1.75 5.18

C=C[C@@H]1NC(=O)[C@@H]1[C@@H]1CO1

atom x y z Fx Fy Fz
C1 0.38 -1.73 -2.37 -0.02 0.01 0.00
C2 -0.16 -1.10 -1.32 0.00 0.00 0.01
C3 0.47 -1.11 0.03 0.00 -0.01 -0.01
N4 -0.43 -1.46 1.13 0.02 0.04 0.01
C5 -0.32 -0.27 1.80 -0.01 -0.01 0.00
O6 -0.81 0.15 2.81 0.00 -0.04 0.01
C7 0.66 0.27 0.75 -0.01 0.02 0.00
C8 0.23 1.50 0.02 0.04 -0.05 0.15
C9 -0.56 2.53 0.69 -1.10 -0.73 3.48
O10 -1.17 1.62 -0.24 -0.01 0.16 0.15
H11 -0.09 -1.70 -3.34 0.00 0.00 0.01
H12 1.30 -2.29 -2.27 0.01 0.00 0.00
H13 -1.08 -0.54 -1.42 0.01 -0.01 0.00
H14 1.38 -1.72 0.02 -0.01 0.00 0.00
H15 -0.99 -2.28 1.31 -0.02 -0.02 0.00
H16 1.67 0.40 1.15 0.01 0.00 0.01
H17 0.86 1.80 -0.82 0.01 0.00 0.00
H18 -0.50 3.55 0.34 -0.08 0.02 0.12
H19 -0.91 2.34 1.93 1.14 0.61 -3.93

C[Si](C)(C)[C@@H]1C[C@H]1/C=C\C(=O)O

atom x y z Fx Fy Fz
C1 2.25 2.39 1.15 0.00 0.01 0.00
Si2 1.02 1.42 0.13 0.06 0.04 -0.02
C3 1.72 1.10 -1.57 0.02 0.00 0.02
C4 -0.59 2.36 -0.01 -0.02 0.01 -0.02
C5 0.68 -0.21 0.96 0.09 -0.14 0.17
C6 1.39 -1.48 0.59 0.48 -2.59 3.00
C7 -0.04 -1.29 0.15 0.05 -0.18 0.17
C8 -1.08 -2.05 0.84 -0.09 -0.01 0.01
C9 -2.30 -2.39 0.38 0.04 0.01 0.02
C10 -2.81 -2.03 -0.95 -0.03 0.02 -0.04
O11 -2.28 -1.35 -1.79 0.01 -0.01 0.01
O12 -4.04 -2.57 -1.15 0.01 0.00 -0.01
H13 3.17 1.83 1.28 0.00 0.00 0.00
H14 1.85 2.61 2.14 0.00 0.00 0.01
H15 2.50 3.34 0.67 -0.01 0.00 0.00
H16 1.04 0.51 -2.19 -0.01 -0.01 -0.01
H17 2.68 0.59 -1.53 -0.01 0.01 0.00
H18 1.88 2.05 -2.09 0.00 0.00 0.00
H19 -1.03 2.53 0.97 0.00 0.00 0.01
H20 -1.31 1.79 -0.61 0.01 0.01 0.00
H21 -0.45 3.33 -0.49 0.00 -0.04 0.01
H22 0.36 -0.16 2.00 -0.02 0.02 -0.03
H23 1.63 -2.42 1.61 -0.76 3.09 -3.41
H24 2.14 -1.44 -0.18 0.12 -0.20 0.17
H25 -0.22 -1.08 -0.89 0.02 -0.03 -0.06
H26 -0.83 -2.36 1.85 0.02 0.01 -0.01
H27 -2.97 -2.96 1.01 0.01 0.00 0.00
H28 -4.31 -2.29 -2.03 0.01 0.00 0.02